Calculated conformers of CC(C)[C@]1(N(O)/C=N\O)CCC[C@H](C)C1 (gas phase, atoms numbered as in the SMILES, hydrogens last, machine-learned potential, ±0.4 kJ/mol):

conformer	shape	relative energy (kJ/mol)
1	C1-C2-C4-N5 -49°; C2-C4-N5-O6 -53°; C4-N5-O6-H23 -161°; C4-N5-C7-N8 -179°; C7-N8-O9-H25 179°; C2 on C4 equatorial; N5 on C4 axial; C14 on C13 equatorial; hydrogen bond O6-H···O9 1.83 Å	0.00
2	C1-C2-C4-N5 80°; C2-C4-N5-O6 -60°; C4-N5-O6-H23 -162°; C4-N5-C7-N8 180°; C7-N8-O9-H25 177°; C2 on C4 equatorial; N5 on C4 axial; C14 on C13 equatorial; hydrogen bond O6-H···O9 1.80 Å	4.72
3	C1-C2-C4-N5 -50°; C2-C4-N5-O6 -56°; C4-N5-O6-H23 78°; C4-N5-C7-N8 -177°; C7-N8-O9-H25 8°; C2 on C4 equatorial; N5 on C4 axial; C14 on C13 equatorial; hydrogen bond O9-H···O6 1.84 Å	22.31
4	C1-C2-C4-N5 171°; C2-C4-N5-O6 -79°; C4-N5-O6-H23 -158°; C4-N5-C7-N8 180°; C7-N8-O9-H25 179°; hydrogen bond O6-H···O9 1.90 Å	26.92